# Bond lengths and angles (calculated, gas phase, atoms numbered as in the SMILES, hydrogens last)

## N#CC/C=C/C=C/C(F)(F)F

bond: length (Å)
N1#C2: 1.156
C2-C3: 1.461
C3-C4: 1.502
C4=C5: 1.337
C5-C6: 1.452
C6=C7: 1.335
C7-C8: 1.489
C8-F9: 1.336
C8-F10: 1.340
C8-F11: 1.340

angle: value (degrees)
N1-C2-C3: 178.6
C2-C3-C4: 113.2
C3-C4-C5: 125.3
C4-C5-C6: 122.2
C5-C6-C7: 123.1
C6-C7-C8: 122.7
C7-C8-F9: 112.8
C7-C8-F10: 111.2
C7-C8-F11: 111.2
F9-C8-F10: 107.3
F9-C8-F11: 107.3
F10-C8-F11: 106.7

## N#CC/C=C/C=C\C(F)(F)F

bond: length (Å)
N1#C2: 1.156
C2-C3: 1.461
C3-C4: 1.502
C4=C5: 1.338
C5-C6: 1.455
C6=C7: 1.339
C7-C8: 1.491
C8-F9: 1.341
C8-F10: 1.333
C8-F11: 1.341

angle: value (degrees)
N1-C2-C3: 179.1
C2-C3-C4: 113.4
C3-C4-C5: 125.3
C4-C5-C6: 120.4
C5-C6-C7: 129.4
C6-C7-C8: 128.4
C7-C8-F9: 110.4
C7-C8-F10: 114.7
C7-C8-F11: 110.4
F9-C8-F10: 107.2
F9-C8-F11: 106.6
F10-C8-F11: 107.2

## N#CC/C=C\C=C/C(F)(F)F

bond: length (Å)
N1#C2: 1.156
C2-C3: 1.466
C3-C4: 1.504
C4=C5: 1.341
C5-C6: 1.453
C6=C7: 1.339
C7-C8: 1.497
C8-F9: 1.341
C8-F10: 1.341
C8-F11: 1.335

angle: value (degrees)
N1-C2-C3: 178.9
C2-C3-C4: 111.1
C3-C4-C5: 126.4
C4-C5-C6: 125.6
C5-C6-C7: 125.3
C6-C7-C8: 124.0
C7-C8-F9: 112.5
C7-C8-F10: 112.5
C7-C8-F11: 110.5
F9-C8-F10: 106.5
F9-C8-F11: 107.2
F10-C8-F11: 107.2

## N#CC/C=C\C=C\C(F)(F)F

bond: length (Å)
N1#C2: 1.156
C2-C3: 1.466
C3-C4: 1.504
C4=C5: 1.340
C5-C6: 1.452
C6=C7: 1.336
C7-C8: 1.490
C8-F9: 1.340
C8-F10: 1.335
C8-F11: 1.339

angle: value (degrees)
N1-C2-C3: 179.0
C2-C3-C4: 111.1
C3-C4-C5: 126.0
C4-C5-C6: 126.1
C5-C6-C7: 122.3
C6-C7-C8: 122.8
C7-C8-F9: 111.1
C7-C8-F10: 112.8
C7-C8-F11: 111.2
F9-C8-F10: 107.3
F9-C8-F11: 106.7
F10-C8-F11: 107.4

## C1CC[C@@H]2C[C@@H]3CCNC[C@@H]3C[C@H]2C1

bond: length (Å)
C1-C2: 1.525
C2-C3: 1.525
C3-C4: 1.525
C4-C5: 1.524
C5-C6: 1.529
C6-C7: 1.530
C7-C8: 1.521
C8-N9: 1.459
N9-C10: 1.459
C10-C11: 1.526
C11-C12: 1.528
C12-C13: 1.526
C13-C14: 1.525
C14-C1: 1.525
C13-C4: 1.529
C11-C6: 1.536

angle: value (degrees)
C2-C1-C14: 110.9
C1-C2-C3: 111.0
C2-C3-C4: 111.8
C3-C4-C5: 111.9
C3-C4-C13: 110.8
C5-C4-C13: 110.4
C4-C5-C6: 112.3
C5-C6-C7: 112.4
C5-C6-C11: 111.7
C7-C6-C11: 110.1
C6-C7-C8: 112.0
C7-C8-N9: 109.0
C8-N9-C10: 111.0
N9-C10-C11: 109.5

## C1CC[C@@H]2C[C@@H]3CNCC[C@H]3C[C@H]2C1

bond: length (Å)
C1-C2: 1.525
C2-C3: 1.525
C3-C4: 1.525
C4-C5: 1.525
C5-C6: 1.523
C6-C7: 1.521
C7-N8: 1.458
N8-C9: 1.459
C9-C10: 1.520
C10-C11: 1.524
C11-C12: 1.523
C12-C13: 1.524
C13-C14: 1.525
C14-C1: 1.525
C13-C4: 1.531
C11-C6: 1.529

angle: value (degrees)
C2-C1-C14: 111.0
C1-C2-C3: 111.0
C2-C3-C4: 111.8
C3-C4-C5: 112.0
C3-C4-C13: 110.7
C5-C4-C13: 110.9
C4-C5-C6: 111.9
C5-C6-C7: 112.3
C5-C6-C11: 110.6
C7-C6-C11: 110.0
C6-C7-N8: 109.8
C7-N8-C9: 111.4
N8-C9-C10: 109.4
C9-C10-C11: 110.7